Calculated tautomers (isolated molecules, 298.15 K, from a machine-learned potential, ±1.7 kJ/mol)

tautomer A: tautomer B, ΔH (A to B) (kJ/mol), ΔG (A to B) (kJ/mol), B at equilibrium (%)
CC(=O)C=C(O)C1CC1: CC(O)=CC(=O)C1CC1, -13.3, -10.9, 99
CC(=O)C=C(O)C1CC1: C=C(O)CC(O)=C1CC1, 144.2, 143.9, <1
CC(=O)C=C(O)C1CC1: CC(=O)CC(=O)C1CC1, 4.1, 0.8, 42
CC(=O)C=C(O)C1CC1: C=C(O)C=C(O)C1CC1, 81.1, 82.4, <1
CC(=O)C=C(O)C1CCC1: C=C(O)CC(O)=C1CCC1, 107.2, 106.0, <1
CC(=O)C=C(O)C1CCC1: C=C(O)C=C(O)C1CCC1, 77.3, 78.8, <1
CC(=O)C=C(O)C1CCC1: CC(O)=CC(=O)C1CCC1, -0.2, 0.8, 42
CC(=O)C=C(O)C1CCC1: CC(O)=CC(O)=C1CCC1, 76.1, 73.6, <1
CC(=O)C=C(O)CC#N: CC(=O)CC(O)=CC#N, 24.4, 24.4, <1
CC(=O)C=C(O)CC#N: C=C(O)C=C(O)CC#N, 73.4, 74.8, <1
CC(=O)C=C(O)CC#N: CC(O)=CC(O)=CC#N, 39.0, 40.8, <1
CC(=O)C=C(O)CC#N: CC(=O)CC(=O)CC#N, 12.2, 9.5, 2
CC(=O)C=C(O)CC(=O)O: CC(O)=CC(O)=CC(=O)O, 19.5, 24.8, <1
CC(=O)C=C(O)CC(=O)O: CC(=O)C=C(O)C=C(O)O, 41.0, 44.6, <1
CC(=O)C=C(O)CC(=O)O: C=C(O)CC(O)=CC(=O)O, 45.9, 51.1, <1
CC(=O)C=C(O)CC(=O)O: CC(O)=CC(=O)C=C(O)O, 15.8, 22.3, <1
CC(=O)C=C(O)CN: CC(O)=CC(O)C=N, 88.3, 90.1, <1
CC(=O)C=C(O)CN: CC(=O)CC(O)=CN, 32.1, 32.6, <1
CC(=O)C=C(O)CN: CC(=O)CC(=O)CN, 9.5, 5.6, 9
CC(=O)C=C(O)CN: C=C(O)C=C(O)CN, 73.1, 76.9, <1
CC(=O)C=C(O)F: CC(=O)CC(=O)F, -21.4, -26.6, >99
CC(=O)C=C(O)F: CC(O)=CC(=O)F, -36.5, -35.2, >99
CC(=O)C=C(O)F: C=C(O)C=C(O)F, 86.5, 87.5, <1
CC(=O)C=C(O)F: C=C(O)CC(=O)F, 22.3, 21.6, <1
CC(=O)C=C(O)O: C=C(O)CC(=O)O, 12.6, 12.8, <1
CC(=O)C=C(O)O: CC(O)=CC(=O)O, -42.0, -40.2, >99
CC(=O)C=C(O)O: CC(=O)CC(=O)O, -28.6, -32.1, >99
CC(=O)C=C(O)O: C=C(O)C=C(O)O, 86.3, 86.3, <1